## Reaction enthalpies from bond strengths (computed, isolated molecules, 298.15 K, bond dissociation enthalpies in kJ/mol, ±2 kJ/mol)

COC(C)(O)P(C)C + O -> COC(O)(CO)P(C)C + [H][H]; broken C-H in COC(C)(O)P(C)C 419.4, O-H in O 496.4; formed C-O in COC(O)(CO)P(C)C 392.7, H-H in [H][H] 435.4; ΔH 915.8 - 828.1 = 87.7 kJ/mol

COC(C)(O)[Si](C)(C)C + O -> COO + CC(O)[Si](C)(C)C; broken O-C in COC(C)(O)[Si](C)(C)C 342.3, O-H in O 496.4; formed O-O in COO 184.3, C-H in CC(O)[Si](C)(C)C 369.7; ΔH 838.7 - 554.0 = 284.7 kJ/mol